Computed electron affinities of radicals (isolated molecules, 298.15 K, ±0.02 eV):

| radical | anion | electron affinity (eV) |
| --- | --- | --- |
| C=C[C]1CC(N(C)C)CCC1=O | C=C[C-]1CC(N(C)C)CCC1=O | 1.843 |
| C=CC1CC(N(C)C)C[CH]C1=O | C=CC1CC(N(C)C)C[CH-]C1=O | 1.827 |